Computed enthalpies of isomers (gas phase, 298.15 K, ±0.01 eV)

C8H7NO5:

{"isomer": "O=C(O)CC(=O)O/N=C\\c1ccco1", "relative_enthalpy_ev": 0.000}
{"isomer": "O=C(O)CC(=O)O/N=C/c1ccco1", "relative_enthalpy_ev": 0.041}

C9H16S:

{"isomer": "CS[C@H]1C[C@@H]2CCC[C@H]1C2", "relative_enthalpy_ev": 0.000}
{"isomer": "CS[C@H]1C[C@H]2CCC[C@@H]1C2", "relative_enthalpy_ev": 0.042}